Geometry and vibrations (calculated, isolated molecules, Å, at the energy minimum)

**C#Cc1cc2ccc(CN)cc2o1, C11H9NO**

22
C#Cc1cc2ccc(CN)cc2o1 C11H9NO
H 2.053 0.193 4.181
H 1.750 0.669 0.817
C 0.349 1.905 -5.038
C -0.186 0.761 -2.743
H -2.063 -0.296 -2.983
H 0.562 2.368 -5.969
C -1.650 -1.108 -0.008
C -0.989 -0.360 -0.987
C 0.149 -0.571 1.554
C -1.073 -1.197 1.246
H 1.006 1.205 3.455
H 1.380 -1.638 2.926
H -1.574 -1.763 2.021
C -1.234 -0.015 -2.359
C 0.743 -0.751 2.930
C 0.109 1.381 -3.978
C 0.816 0.177 0.591
O 0.717 0.945 -1.722
C 0.219 0.258 -0.656
N 1.579 0.384 3.309
H -2.591 -1.596 -0.220
H -0.073 -0.953 3.633

Vibrational wavenumbers, cm⁻¹: 48, 76, 112, 144, 202, 244, 253, 322, 348, 412, 417, 456, 486, 561, 563, 606, 622, 653, 662, 687, 760, 770, 805, 835, 843, 859, 906, 946, 964, 978, 1010, 1070, 1142, 1151, 1163, 1182, 1218, 1267, 1289, 1316, 1342, 1382, 1426, 1459, 1509, 1529, 1593, 1632, 1658, 1670, 2174, 2993, 3052, 3173, 3199, 3221, 3266, 3463, 3506, 3596
Zero-point energy: 449.7 kJ/mol
Entropy at 298.15 K (vibrations below 60 cm^-1 counted as 60): 433.3 J/(mol K)
Rotational constants (GHz): 2.220, 0.432, 0.365

**CC1(C=O)OCCO1, C5H8O3**

16
CC1(C=O)OCCO1 C5H8O3
O 0.190 0.855 -0.773
O -2.262 1.193 1.470
C 0.540 0.789 1.599
H 1.577 0.492 1.461
H 0.477 1.873 1.648
C 0.674 -1.379 -0.808
H 0.158 0.374 2.528
C 0.391 -0.199 -1.710
O -0.196 -1.125 0.290
H 1.715 -1.390 -0.479
C -0.274 0.281 0.441
H 0.408 -2.342 -1.234
H -2.349 0.257 -0.319
H 1.220 0.076 -2.356
H -0.508 -0.361 -2.308
C -1.761 0.605 0.549

Vibrational wavenumbers, cm⁻¹: 58, 80, 216, 232, 250, 346, 376, 439, 482, 646, 726, 798, 887, 920, 958, 971, 980, 1080, 1089, 1141, 1157, 1236, 1240, 1266, 1286, 1370, 1391, 1396, 1428, 1482, 1490, 1520, 1529, 1797, 2944, 3041, 3047, 3062, 3130, 3142, 3151, 3157
Zero-point energy: 340.6 kJ/mol
Entropy at 298.15 K (vibrations below 60 cm^-1 counted as 60): 366.9 J/(mol K)
Rotational constants (GHz): 3.875, 1.643, 1.570

**C=C[C@H](C=O)C[C@H](C=C)C(F)F, C9H12F2O**

24
C=C[C@H](C=O)C[C@H](C=C)C(F)F C9H12F2O
H -2.856 0.792 -0.371
H 0.385 0.781 1.222
H 1.311 -1.283 -0.837
F 3.368 0.099 0.079
H -0.969 -0.323 -1.300
C 2.442 0.414 1.027
C 0.185 2.501 -0.717
C -0.792 -1.031 -0.484
C -1.765 -0.713 0.617
H 0.809 -1.666 0.792
O -0.388 -3.353 -1.001
C 0.659 -0.957 -0.026
F 2.782 1.631 1.522
H 2.534 -0.314 1.833
C 1.055 0.453 0.422
H -2.148 -2.492 -1.452
H -3.414 0.380 1.343
C -1.132 -2.404 -1.028
C -2.732 0.199 0.525
H 0.167 3.181 -1.556
H 1.633 1.239 -1.553
C 0.987 1.438 -0.706
H -1.656 -1.291 1.530
H -0.466 2.721 0.120

Vibrational wavenumbers, cm⁻¹: 33, 61, 69, 75, 83, 108, 114, 210, 218, 236, 307, 318, 349, 383, 446, 472, 556, 626, 664, 713, 788, 818, 854, 906, 946, 952, 970, 999, 1021, 1024, 1030, 1060, 1104, 1125, 1162, 1172, 1200, 1251, 1269, 1293, 1319, 1322, 1340, 1349, 1391, 1405, 1415, 1416, 1459, 1469, 1493, 1686, 1696, 1777, 2931, 3028, 3043, 3053, 3088, 3099, 3137, 3144, 3148, 3160, 3238, 3239
Zero-point energy: 507.4 kJ/mol
Entropy at 298.15 K (vibrations below 60 cm^-1 counted as 60): 485.3 J/(mol K)
Rotational constants (GHz): 1.222, 0.571, 0.457

**C=C[C@H](C=O)C[C@@H](C=C)C(F)F, C9H12F2O**

24
C=C[C@H](C=O)C[C@@H](C=C)C(F)F C9H12F2O
C 1.973 -0.704 0.180
C -0.011 0.645 -0.639
F -1.279 0.172 -3.133
F -2.724 0.791 -1.617
H -2.552 -1.080 -2.262
H -2.290 -0.297 0.789
H 2.613 -0.997 1.032
C -1.645 -1.026 0.309
H -0.304 -1.385 -1.300
H 2.297 2.095 -0.093
H -0.630 1.503 -0.373
O 2.101 -1.234 -0.896
C 0.993 0.412 0.484
C 1.805 1.647 0.764
H -0.899 -2.996 0.361
C -1.537 -2.252 0.820
C -1.914 -0.236 -2.004
H -2.083 -2.541 1.706
H 1.476 1.761 2.842
H 2.559 3.072 2.119
H 0.525 0.899 -1.553
C -0.912 -0.564 -0.916
H 0.483 0.127 1.409
C 1.957 2.187 1.972

Vibrational wavenumbers, cm⁻¹: 23, 62, 71, 82, 88, 104, 128, 192, 218, 267, 284, 308, 355, 414, 434, 466, 548, 647, 662, 698, 733, 856, 865, 919, 947, 953, 976, 987, 1001, 1021, 1032, 1085, 1108, 1132, 1154, 1172, 1188, 1244, 1262, 1315, 1322, 1323, 1329, 1375, 1389, 1407, 1415, 1421, 1458, 1467, 1491, 1684, 1693, 1775, 2930, 3037, 3056, 3080, 3102, 3111, 3142, 3143, 3152, 3154, 3237, 3240
Zero-point energy: 508.0 kJ/mol
Entropy at 298.15 K (vibrations below 60 cm^-1 counted as 60): 483.1 J/(mol K)
Rotational constants (GHz): 1.154, 0.556, 0.526

**CSc1cccc(Br)n1, C6H6BrNS**

15
CSc1cccc(Br)n1 C6H6BrNS
H -0.125 -3.292 0.609
C -0.763 -1.458 -0.293
C 1.246 -0.264 1.058
C 1.088 -1.629 1.224
N 0.492 0.505 0.290
S -1.528 0.892 -1.407
Br 2.643 0.612 1.990
H -1.381 3.190 -1.795
C -0.500 -0.086 -0.377
H -0.838 2.813 -0.140
H -1.578 -1.891 -0.854
H 1.745 -2.189 1.870
H 0.243 2.512 -1.515
C 0.047 -2.229 0.519
C -0.790 2.514 -1.182

Vibrational wavenumbers, cm⁻¹: 66, 123, 149, 159, 191, 262, 312, 365, 435, 459, 581, 658, 734, 744, 790, 792, 896, 983, 990, 997, 1002, 1098, 1144, 1175, 1182, 1275, 1358, 1420, 1451, 1465, 1482, 1588, 1618, 3063, 3161, 3167, 3194, 3209, 3233
Zero-point energy: 280.9 kJ/mol
Entropy at 298.15 K (vibrations below 60 cm^-1 counted as 60): 401.9 J/(mol K)
Rotational constants (GHz): 1.723, 0.558, 0.423

**C[C@H]1C[C@H](O)OC1=O, C5H8O3**

16
C[C@H]1C[C@H](O)OC1=O C5H8O3
C 0.593 0.119 1.242
O -2.233 -0.836 0.657
H 1.068 1.790 -1.752
H 2.161 0.618 -1.010
O -0.061 -1.065 1.438
C -0.413 -0.505 -0.810
H -0.569 1.438 0.100
H -0.958 -2.391 0.206
C 1.381 1.351 -0.806
C 0.206 0.696 -0.107
O 1.350 0.565 2.050
H 0.360 -1.078 -1.324
C -0.957 -1.313 0.353
H 1.807 2.132 -0.181
H -2.534 -1.268 1.460
H -1.201 -0.255 -1.514

Vibrational wavenumbers, cm⁻¹: 96, 123, 212, 249, 332, 348, 410, 493, 541, 600, 710, 783, 808, 885, 931, 969, 1018, 1071, 1076, 1135, 1157, 1190, 1233, 1251, 1316, 1330, 1378, 1402, 1419, 1452, 1494, 1504, 1507, 1859, 3046, 3059, 3072, 3098, 3122, 3140, 3148, 3834
Zero-point energy: 345.7 kJ/mol
Entropy at 298.15 K (vibrations below 60 cm^-1 counted as 60): 356.8 J/(mol K)
Rotational constants (GHz): 3.268, 1.914, 1.382